Boat cut from gold, Au26, calculated:

Root-mean-square spreads of the atoms along three axes (Å): as cut 3.9 × 3.3 × 1.0, relaxed 2.9 × 2.2 × 1.4

Energy released: 14.9 eV, error not measured

Bridge cut from silver, Ag56:

Root-mean-square spreads of the atoms along three axes (Å): as cut 6.8 × 3.3 × 1.4, relaxed 3.9 × 2.7 × 1.9

Energy released: 20.6 eV, error not measured

Ladder cut from silicon carbide, C15H46Si15, heated, 1.5 ps at each temperature:

temperature (K),bonds left from before heating,pieces,outcome
300,100%,1,holds its shape
700,100%,1,holds its shape
1100,100%,1,bends but holds
1600,100%,1,bends but holds
2200,100%,1,holds its shape

Tree cut from calcium oxide, Ca17O17:

Root-mean-square spreads of the atoms along three axes (Å): as cut 3.6 × 1.8 × 1.6, relaxed 3.1 × 2.3 × 1.1

Energy released: 23.7 eV, ±2%

As cut (Å):
O (-2.35, -4.70, 4.68); Ca (-2.36, -4.72, 7.04); O (-2.33, -4.73, 9.39); Ca (-2.36, -2.36, 0.00); O (-2.35, -2.35, 2.37); Ca (-2.35, -2.35, 4.69); O (-2.36, -2.33, 7.04); Ca (-2.34, -2.34, 9.41); O (-2.35, -2.33, 11.77); O (-2.38, -0.04, 0.02); Ca (-2.38, 0.00, 2.32); O (-2.34, -0.05, 4.70); Ca (-2.35, -0.03, 7.04); O (-2.34, 0.00, 9.41); Ca (-2.32, -0.01, 11.73); Ca (-2.34, 2.35, 4.69); O (-2.37, 2.35, 7.08); Ca (-2.39, 2.31, 9.39); O (-0.02, -2.35, -0.01); Ca (-0.02, -2.32, 2.38); O (-0.00, -2.41, 4.67); Ca (0.02, -2.32, 7.08); O (0.01, -2.36, 9.43); Ca (0.01, -2.36, 11.69); Ca (-0.01, 0.01, 0.01); O (0.02, 0.02, 2.39); Ca (0.02, -0.03, 4.71); O (0.02, 0.02, 7.04); Ca (0.02, -0.02, 9.41); O (0.00, -0.01, 11.76); Ca (2.35, -2.36, 4.67); Ca (2.34, -2.36, 9.42); O (2.34, 0.01, 4.72); O (2.33, 0.01, 9.37)

Relaxed (Å):
O -4.46 -2.07 4.83
Ca -5.00 -2.23 6.95
O -5.45 -1.95 9.11
Ca -0.98 -2.41 0.87
O -1.34 -2.29 3.00
Ca -2.25 -2.41 5.04
O -2.78 -2.25 7.46
Ca -3.34 -2.16 9.71
O -1.14 -2.19 10.26
O -0.80 -0.24 0.80
Ca -1.23 -0.07 2.93
O -2.16 0.08 5.03
Ca -2.65 0.09 7.38
O -3.25 0.13 9.60
Ca -1.06 0.10 10.21
Ca -4.43 0.00 4.79
O -4.91 0.15 6.89
Ca -5.37 0.16 9.04
O 1.11 -2.46 1.25
Ca 0.94 -2.62 3.50
O 0.08 -2.39 5.80
Ca -0.58 -2.40 8.01
O 1.63 -2.37 8.71
Ca 0.98 -2.23 10.80
Ca 1.29 -0.37 1.15
O 1.05 -0.08 3.43
Ca 0.16 -0.10 5.75
O -0.45 0.01 7.97
Ca 1.75 -0.07 8.63
O 1.07 -0.11 10.73
Ca 3.06 -0.32 4.44
Ca 2.26 -2.52 6.53
O 2.34 -0.19 6.46
O 2.95 -2.39 4.47